Computed reaction enthalpies from bond strengths (gas phase, 298.15 K, bond dissociation enthalpies in kJ/mol, from a machine-learned potential, ±3 kJ/mol)

N#Cc1ccc(C(O)C=CC=O)cc1 + C (methane) -> Cc1ccc(C(O)C=CC=O)cc1 + C#N (hydrogen cyanide): ΔH 32.5 kJ/mol
  broken: C-C in N#Cc1ccc(C(O)C=CC=O)cc1 556.5, C-H in C (methane) 438.0
  formed: C-C in Cc1ccc(C(O)C=CC=O)cc1 433.7, C-H in C#N (hydrogen cyanide) 528.3